Geometry (computed, gas phase, Å, at the energy minimum)

31
C14H15ClO
C 0.60 -4.25 -0.20
C 0.20 -0.55 0.64
C -1.27 3.90 -0.85
H -1.74 -0.93 -0.24
C 0.02 -3.02 0.08
C 2.20 -2.03 0.29
H 0.56 -0.23 1.62
C -0.14 2.99 -0.49
C 2.79 -3.25 0.01
Cl 2.72 -5.89 -0.57
H -1.67 3.79 -1.85
O 1.74 0.74 -0.76
C 0.64 0.59 -0.29
H -2.59 1.32 0.24
C -1.82 4.79 -0.03
H 0.23 3.25 0.51
H -0.01 -5.12 -0.38
H -1.45 4.93 0.98
H -2.64 5.42 -0.34
C -1.57 1.08 0.52
H 3.87 -3.35 -0.02
H -0.92 1.28 -1.52
H -1.36 1.57 1.48
C -0.54 1.53 -0.52
C 0.81 -1.89 0.33
H -1.78 -0.87 1.52
H -1.05 -2.95 0.12
H 2.82 -1.17 0.48
C 1.98 -4.36 -0.23
C -1.33 -0.43 0.64
H 0.70 3.13 -1.18
SMILES: C=CC[C@@H]1CC[C@@H](c2ccc(Cl)cc2)C1=O

31
C14H15FO
H -0.24 -1.71 2.25
C 0.44 -2.50 -0.23
C -0.22 1.57 1.51
C 2.60 -1.00 -1.15
C 2.25 -2.19 -1.76
C 1.85 -0.56 -0.06
H -0.06 0.40 3.31
H 0.38 1.77 0.62
H -0.41 -3.07 0.11
H -2.32 1.27 1.88
O -2.30 -1.20 0.59
C 0.77 -1.30 0.41
C 1.18 -2.95 -1.32
C -2.17 1.65 -0.22
H -0.11 2.03 -3.01
H 2.13 0.37 0.41
C -0.73 2.30 -2.17
H -2.30 2.73 -0.12
C -1.46 -0.44 1.02
C -0.10 -0.86 1.58
H -0.88 3.35 -1.97
H 3.44 -0.44 -1.52
H 1.45 0.46 2.42
C -1.60 1.08 1.08
F 2.97 -2.62 -2.81
H -0.27 2.49 2.08
H -3.15 1.20 -0.39
C -1.29 1.36 -1.41
H 0.94 -3.88 -1.82
C 0.37 0.40 2.31
H -1.12 0.31 -1.63
SMILES: C=CC[C@@H]1CC[C@H](c2ccc(F)cc2)C1=O

31
C14H16O
C -2.01 1.57 2.12
H 2.61 0.41 -1.08
C 1.00 -1.05 -0.83
C -0.27 -0.92 0.02
H -4.89 3.06 1.12
H 2.50 -2.48 -2.79
C -1.53 1.12 0.89
H 0.51 1.68 -0.80
H 0.68 -0.82 -1.86
H -3.57 2.60 3.17
O -1.15 -1.73 0.08
C -2.29 1.38 -0.26
H -4.07 2.25 -1.07
H 0.79 -3.16 -1.03
C 2.73 -2.61 -1.74
H -1.44 1.37 3.01
C 3.98 -2.89 -1.37
C -3.96 2.52 1.06
C 1.58 -2.46 -0.79
H 0.12 0.14 1.79
C 0.91 1.18 0.08
H 2.46 -0.26 0.53
H 4.77 -2.99 -2.10
H 4.24 -3.03 -0.33
H 1.91 -2.68 0.23
H -1.95 1.03 -1.22
H 1.35 1.94 0.72
C 1.90 0.08 -0.34
C -0.22 0.41 0.78
C -3.21 2.26 2.20
C -3.49 2.07 -0.18
SMILES: C=CC[C@@H]1CC[C@@H](c2ccccc2)C1=O